## Bond dissociation enthalpies of N#Cc1cccc(C=O)c1 (calculated, isolated molecules, 298.15 K, ±2 kJ/mol)

bond	radicals formed	bond dissociation enthalpy (kJ/mol)
C-C	[C]#N + O=Cc1c[c]ccc1	554
C-C	N#Cc1c[c]ccc1 + [CH]=O	411
C-H	N#Cc1[c]ccc(C=O)c1 + [H]	480
C-H	N#Cc1c[c]cc(C=O)c1 + [H]	475
C-H	N#Cc1cc[c]c(C=O)c1 + [H]	477
C-H	N#Cc1cccc([C]=O)c1 + [H]	383
C-H	N#Cc1[c]c(C=O)ccc1 + [H]	482